## Calculated bond dissociation enthalpy by substituent (isolated molecules, 298.15 K, ±0.5 kcal/mol)

substituent: molecule | product | bond dissociation enthalpy (kcal/mol)
amino: NCNC(=O)NCF | NCN[C]=O + [NH]CF | 93.8
cyclopropyl: O=C(NCF)NCC1CC1 | O=[C]NCC1CC1 + [NH]CF | 93.9
methyl: CCNC(=O)NCF | CCN[C]=O + [NH]CF | 94.1
mercapto: O=C(NCF)NCS | O=[C]NCS + [NH]CF | 95.6
chloro: O=C(NCF)NCCl | O=[C]NCCl + [NH]CF | 95.8
hydroxy: O=C(NCO)NCF | O=[C]NCO + [NH]CF | 96.3
methylsulfonyl: CS(=O)(=O)CNC(=O)NCF | CS(=O)(=O)CN[C]=O + [NH]CF | 96.5
nitro: O=C(NCF)NC[N+](=O)[O-] | O=[C]NC[N+](=O)[O-] + [NH]CF | 97.0